Computed geometry and vibrations (gas phase, Å, at the energy minimum)

COC[C@H]1CC[C@@H](OC(F)(F)F)C1=O, C8H11F3O3:

25
COC[C@H]1CC[C@@H](OC(F)(F)F)C1=O
C -3.214 0.680 -0.825
O -1.814 0.549 -0.713
C -1.291 -0.299 -1.711
C 0.181 -0.515 -1.422
C 0.990 0.782 -1.248
C 1.084 1.006 0.269
C 1.237 -0.404 0.812
O 0.846 -0.573 2.170
C 1.841 -0.555 3.062
F 1.321 -0.663 4.269
F 2.710 -1.557 2.885
F 2.559 0.577 3.010
C 0.326 -1.239 -0.087
O -0.206 -2.270 0.223
H -3.706 -0.289 -0.706
H -3.542 1.350 -0.036
H -3.492 1.101 -1.796
H -1.807 -1.265 -1.697
H -1.422 0.155 -2.700
H 0.583 -1.155 -2.209
H 1.988 0.658 -1.669
H 0.519 1.625 -1.749
H 1.904 1.659 0.557
H 0.148 1.416 0.643
H 2.258 -0.772 0.667

Harmonic vibrations (cm^-1): 19, 31, 67, 68, 110, 122, 164, 204, 223, 232, 290, 314, 350, 381, 457, 508, 531, 560, 600, 630, 648, 681, 722, 799, 874, 888, 906, 953, 976, 1011, 1042, 1071, 1121, 1136, 1166, 1174, 1181, 1186, 1188, 1210, 1241, 1250, 1272, 1309, 1318, 1328, 1331, 1349, 1355, 1409, 1419, 1480, 1495, 1501, 1509, 1510, 1525, 1823, 2988, 3002, 3036, 3039, 3056, 3063, 3075, 3083, 3118, 3145, 3147
Zero-point energy: 5.267 eV
Entropy at 298.15 K (vibrations below 60 cm^-1 counted as 60): 490.4 J/(mol K)
Rotational constants (GHz): 1.300, 0.362, 0.356

COC[C@H]1CC[C@H]([S@@](C)=O)C1=O, C8H14O3S:

26
COC[C@H]1CC[C@H]([S@@](C)=O)C1=O
C 3.463 0.922 0.719
O 2.113 0.517 0.712
C 1.950 -0.737 0.081
C 0.468 -1.045 0.033
C -0.239 -0.979 1.393
C -0.938 0.393 1.433
C -1.307 0.693 -0.019
S -2.930 -0.054 -0.404
C -3.054 0.484 -2.109
O -2.738 -1.527 -0.431
C -0.222 0.002 -0.831
O 0.059 0.257 -1.977
H 3.513 1.882 1.224
H 4.087 0.200 1.256
H 3.846 1.029 -0.300
H 2.485 -1.513 0.642
H 2.351 -0.703 -0.938
H 0.328 -2.011 -0.455
H 0.462 -1.087 2.218
H -0.981 -1.770 1.455
H -0.240 1.155 1.777
H -1.807 0.399 2.091
H -1.388 1.750 -0.272
H -3.970 0.039 -2.490
H -2.190 0.135 -2.670
H -3.123 1.570 -2.137

Harmonic vibrations (cm^-1): 40, 54, 64, 114, 121, 157, 188, 207, 226, 229, 284, 295, 340, 355, 391, 454, 525, 612, 622, 651, 705, 777, 810, 849, 897, 939, 952, 970, 983, 1003, 1051, 1078, 1093, 1116, 1149, 1167, 1175, 1185, 1193, 1227, 1241, 1252, 1274, 1322, 1327, 1340, 1357, 1361, 1413, 1455, 1467, 1480, 1487, 1500, 1500, 1510, 1526, 1785, 2990, 3000, 3036, 3046, 3058, 3062, 3076, 3082, 3100, 3112, 3137, 3141, 3152, 3164
Zero-point energy: 5.889 eV
Entropy at 298.15 K (vibrations below 60 cm^-1 counted as 60): 478.0 J/(mol K)
Rotational constants (GHz): 1.743, 0.506, 0.465

COC[C@H]1CC[C@@H]([S@](C)=O)C1=O, C8H14O3S:

26
COC[C@H]1CC[C@@H]([S@](C)=O)C1=O
C 0.861 -2.399 -2.741
O -0.177 -1.554 -2.297
C 0.317 -0.556 -1.431
C -0.862 0.303 -0.993
C -1.906 -0.476 -0.193
C -1.354 -0.506 1.241
C -0.646 0.842 1.421
S 0.866 0.587 2.403
C 1.477 2.270 2.442
O 1.795 -0.193 1.546
C -0.366 1.339 -0.003
O 0.134 2.402 -0.278
H 1.352 -2.896 -1.899
H 1.614 -1.836 -3.301
H 0.415 -3.146 -3.391
H 1.050 0.074 -1.947
H 0.820 -1.005 -0.567
H -1.273 0.803 -1.869
H -2.070 -1.470 -0.599
H -2.856 0.061 -0.215
H -0.622 -1.309 1.335
H -2.127 -0.671 1.988
H -1.247 1.583 1.953
H 1.656 2.617 1.429
H 2.400 2.232 3.016
H 0.748 2.903 2.947

Harmonic vibrations (cm^-1): 45, 51, 82, 90, 120, 160, 178, 212, 227, 239, 263, 279, 339, 371, 397, 443, 497, 579, 620, 645, 707, 758, 831, 866, 900, 952, 955, 975, 983, 1007, 1023, 1084, 1107, 1119, 1141, 1162, 1182, 1190, 1200, 1210, 1238, 1259, 1287, 1295, 1338, 1349, 1354, 1366, 1431, 1455, 1465, 1482, 1495, 1500, 1508, 1516, 1535, 1786, 2995, 3001, 3038, 3050, 3052, 3058, 3059, 3071, 3100, 3124, 3133, 3141, 3151, 3176
Zero-point energy: 5.889 eV
Entropy at 298.15 K (vibrations below 60 cm^-1 counted as 60): 479.8 J/(mol K)
Rotational constants (GHz): 1.316, 0.526, 0.497

COC[C@H]1CC[C@@H]([S@@](C)=O)C1=O, C8H14O3S:

26
COC[C@H]1CC[C@@H]([S@@](C)=O)C1=O
C -0.914 1.141 -3.076
O -0.506 0.396 -1.952
C -1.552 -0.400 -1.445
C -1.068 -1.034 -0.161
C 0.220 -1.855 -0.241
C 0.795 -1.784 1.179
C 0.513 -0.351 1.621
S 1.884 0.720 1.020
C 1.408 2.165 1.967
O 3.114 0.179 1.644
C -0.772 0.023 0.898
O -1.449 0.997 1.123
H -0.062 1.731 -3.400
H -1.229 0.484 -3.892
H -1.742 1.809 -2.822
H -1.837 -1.168 -2.174
H -2.430 0.220 -1.234
H -1.876 -1.650 0.248
H 0.902 -1.380 -0.946
H 0.046 -2.877 -0.570
H 0.260 -2.468 1.840
H 1.855 -2.023 1.237
H 0.452 -0.193 2.696
H 1.506 1.920 3.023
H 0.384 2.438 1.718
H 2.100 2.959 1.699

Harmonic vibrations (cm^-1): 32, 50, 69, 99, 118, 161, 196, 224, 225, 252, 280, 285, 340, 348, 369, 463, 514, 586, 620, 661, 705, 718, 819, 866, 916, 940, 959, 963, 972, 1021, 1050, 1071, 1103, 1112, 1149, 1164, 1177, 1189, 1195, 1224, 1241, 1261, 1282, 1314, 1332, 1336, 1346, 1376, 1417, 1459, 1472, 1480, 1500, 1501, 1509, 1511, 1524, 1785, 2988, 3000, 3026, 3032, 3043, 3052, 3058, 3069, 3098, 3117, 3126, 3144, 3151, 3161
Zero-point energy: 5.884 eV
Entropy at 298.15 K (vibrations below 60 cm^-1 counted as 60): 478.4 J/(mol K)
Rotational constants (GHz): 1.188, 0.583, 0.535

COC[C@H]1CC[C@H](SC)C1=O, C8H14O2S:

25
COC[C@H]1CC[C@H](SC)C1=O
C 0.533 -1.443 -3.206
O 0.085 -1.031 -1.935
C -0.285 0.333 -1.935
C -0.654 0.724 -0.519
C -1.712 -0.179 0.129
C -0.925 -1.151 1.027
C 0.267 -0.340 1.525
S -0.281 0.739 2.882
C 1.263 1.586 3.258
C 0.587 0.579 0.365
O 1.650 1.113 0.156
H 1.409 -0.868 -3.517
H -0.253 -1.322 -3.958
H 0.800 -2.493 -3.132
H 0.553 0.951 -2.275
H -1.134 0.492 -2.610
H -0.950 1.773 -0.530
H -2.392 0.419 0.733
H -2.299 -0.714 -0.615
H -1.525 -1.553 1.842
H -0.551 -1.980 0.427
H 1.128 -0.923 1.843
H 1.635 2.120 2.388
H 1.039 2.291 4.055
H 2.012 0.877 3.604

Harmonic vibrations (cm^-1): 47, 62, 84, 111, 123, 157, 163, 192, 227, 248, 294, 321, 343, 464, 518, 612, 627, 709, 742, 764, 800, 850, 900, 940, 971, 986, 990, 1008, 1045, 1091, 1114, 1151, 1168, 1183, 1190, 1207, 1226, 1243, 1251, 1282, 1319, 1329, 1353, 1357, 1362, 1414, 1471, 1480, 1488, 1492, 1500, 1502, 1510, 1525, 1784, 2987, 3000, 3034, 3049, 3058, 3066, 3068, 3080, 3102, 3112, 3126, 3142, 3142, 3153
Zero-point energy: 5.791 eV
Entropy at 298.15 K (vibrations below 60 cm^-1 counted as 60): 463.3 J/(mol K)
Rotational constants (GHz): 2.004, 0.578, 0.516

COC[C@H]1CC[C@@H](SC)C1=O, C8H14O2S:

25
COC[C@H]1CC[C@@H](SC)C1=O
C 2.023 -2.641 -1.970
O 1.488 -1.339 -1.933
C 1.175 -0.949 -0.614
C 0.606 0.449 -0.662
C -0.734 0.598 -1.380
C -1.423 1.770 -0.663
C -1.029 1.597 0.801
S -2.066 0.294 1.534
C -1.433 0.300 3.219
C 0.374 1.022 0.733
O 1.178 1.019 1.636
H 2.941 -2.707 -1.377
H 2.249 -2.871 -3.007
H 1.306 -3.373 -1.586
H 0.435 -1.635 -0.181
H 2.070 -0.968 0.017
H 1.353 1.102 -1.126
H -1.320 -0.313 -1.254
H -0.617 0.772 -2.447
H -1.020 2.719 -1.023
H -2.501 1.787 -0.808
H -1.086 2.494 1.413
H -1.594 1.272 3.680
H -1.999 -0.454 3.761
H -0.375 0.053 3.239

Harmonic vibrations (cm^-1): 34, 70, 93, 96, 136, 154, 170, 184, 231, 248, 289, 328, 340, 417, 527, 589, 607, 657, 731, 750, 854, 861, 915, 949, 968, 986, 989, 1013, 1038, 1094, 1134, 1163, 1177, 1180, 1195, 1200, 1232, 1237, 1268, 1275, 1298, 1329, 1343, 1362, 1369, 1421, 1471, 1481, 1492, 1494, 1500, 1505, 1514, 1531, 1778, 2977, 2996, 3024, 3037, 3048, 3048, 3052, 3063, 3101, 3110, 3129, 3141, 3141, 3153
Zero-point energy: 5.783 eV
Entropy at 298.15 K (vibrations below 60 cm^-1 counted as 60): 464.0 J/(mol K)
Rotational constants (GHz): 1.559, 0.557, 0.518